## Computed geometry of FC(F)(F)O[C@@H]1CCCCCO1, C7H11F3O2 (gas phase, Å, at the energy minimum)

Rotational constants (GHz): 2.062, 0.547, 0.493

23
FC(F)(F)O[C@@H]1CCCCCO1
F -1.9270 2.7118 0.7300
F -2.7501 1.2872 2.1105
H 0.5632 1.3727 -0.7173
H -0.7283 1.4457 -1.9115
H -0.0233 -2.3248 -0.1754
O -0.5610 1.2263 1.6771
H 1.6147 -2.4795 0.4244
C -0.1693 0.7742 -1.2636
O -1.1326 0.2244 -0.3610
H -0.3135 -0.9484 -2.4853
H 1.0106 0.1218 -2.9162
C 0.8945 -1.7661 0.0230
H -1.5039 -0.5844 1.3893
H 0.6674 -1.1203 2.0827
H 1.8002 -2.0116 -1.9122
H 2.3437 -0.6014 -1.0302
F -1.4336 2.8419 2.8134
C -0.7063 -0.0061 0.9293
H 1.4260 0.0612 1.0421
C 0.6392 -0.6938 1.0803
C 0.4851 -0.3292 -2.0715
C -1.6531 1.9919 1.8194
C 1.4573 -1.1933 -1.2770